Geometry (computed, gas phase, Å, at the energy minimum)

O/N=C/c1nc(C(F)F)[nH]c1Cl, C5H4ClF2N3O

Rotational constants (GHz): 1.506, 0.415, 0.345

16
C5H4ClF2N3O
N -1.59 1.98 -1.59
C 1.27 -2.35 1.33
O -2.61 2.14 -2.53
Cl 0.78 2.71 0.50
C 0.49 1.05 0.36
C -1.41 0.74 -1.34
N -0.23 -1.02 -0.13
C 0.74 -1.09 0.75
N 1.21 0.14 1.09
F 1.14 -2.35 2.68
H -2.65 3.09 -2.64
F 2.60 -2.47 1.07
H -2.01 -0.03 -1.82
C -0.40 0.32 -0.39
H 1.95 0.36 1.74
H 0.74 -3.21 0.92

C=C[C@@H]1C=C[C@H](C=C)C=C1, C10H12

Rotational constants (GHz): 3.267, 0.723, 0.691

22
C10H12
H 1.14 -2.08 -0.70
C -2.01 0.62 3.13
C -0.70 -0.06 -1.36
H 2.49 -2.83 -2.59
H -2.37 1.64 3.14
C 1.36 0.67 -0.17
C 0.62 1.10 0.85
H -1.31 1.97 1.06
H 1.10 1.57 1.70
H -1.19 -0.49 -2.23
H 2.44 0.79 -0.14
C 2.10 -1.82 -2.54
C -1.27 0.16 2.12
H 1.12 0.55 -2.28
C -1.44 0.38 -0.34
C 0.80 -0.01 -1.39
H 2.34 -1.16 -3.37
H -0.92 -0.87 2.13
H -2.27 -0.01 3.97
C -0.88 0.98 0.92
C 1.37 -1.40 -1.52
H -2.52 0.29 -0.39

C=C[C@@H]1C=C[C@@H](C=C)C=C1, C10H12

Rotational constants (GHz): 4.301, 0.685, 0.626

22
C10H12
C 0.00 1.37 -2.33
C -0.21 -1.43 3.65
C 0.22 1.42 -3.65
C -0.22 -0.14 1.49
C 1.08 0.29 0.86
H 1.89 0.51 1.54
C -1.08 -0.29 -0.86
H -0.04 -2.33 4.20
H -2.25 -0.70 0.82
H 2.24 0.71 -0.82
H 0.57 -0.65 -2.16
H 0.58 0.56 -4.19
H -0.54 -0.56 4.20
H 0.05 2.33 -4.21
H -0.35 2.24 -1.80
C -1.28 -0.39 0.45
C 1.27 0.40 -0.45
C 0.22 0.14 -1.49
H -0.57 0.65 2.16
H 0.33 -2.25 1.79
C -0.01 -1.37 2.33
H -1.90 -0.50 -1.54

CCO[C@H]1CCCCC[C@@H]1OC(=O)[C@H]1CCCNCC1, C16H29NO3

Rotational constants (GHz): 0.622, 0.176, 0.149

49
C16H29NO3
H 2.54 2.11 5.08
C -3.15 -1.50 -3.31
O -0.16 -1.39 1.80
H -0.11 2.87 3.82
H 0.21 2.01 5.30
H 2.08 0.64 1.22
N 2.76 2.47 3.07
H 0.21 -2.45 -3.24
H 3.19 1.55 3.05
H -4.61 -1.82 -1.78
H -0.93 -3.10 -2.11
C -1.82 -2.10 -3.81
H -0.53 0.28 3.93
H 1.19 0.12 3.69
C -0.53 -1.02 -1.84
C 2.06 2.69 1.81
H -2.01 -3.09 -4.23
H -0.67 1.75 1.89
H 1.98 3.68 4.56
H -3.28 -2.95 -1.69
C 1.99 2.63 4.29
C 1.35 1.46 1.25
C 3.10 -0.49 -1.77
H 3.19 -0.04 -0.78
H -3.10 -0.41 -3.36
H -3.38 -1.16 0.14
C 1.69 -0.34 -2.28
C -0.73 -2.24 -2.75
H 1.60 -0.79 -3.28
H -3.94 -1.80 -4.00
H 3.80 -0.01 -2.45
O -1.05 -0.00 0.25
C -2.90 -0.99 -0.83
H 1.41 0.71 -2.37
H -1.16 -2.03 -0.07
C -1.40 -1.11 -0.60
H -0.75 -0.09 -2.38
C -0.37 -0.28 1.38
H -3.11 0.05 -1.10
H -1.45 -1.48 -4.63
C 0.34 0.79 3.53
C 0.12 1.00 2.03
C 0.54 2.11 4.27
H 1.35 3.51 1.96
O 0.81 -0.98 -1.37
H 1.06 1.65 0.21
H 3.36 -1.55 -1.68
H 2.78 3.04 1.07
C -3.53 -1.90 -1.88

CCO[C@H]1CCCCC[C@@H]1OC(=O)[C@@H]1CCCNCC1, C16H29NO3

Rotational constants (GHz): 0.532, 0.182, 0.163

49
C16H29NO3
C -0.03 1.58 0.50
H 4.60 -2.56 0.06
H -3.54 -0.31 1.29
H 0.08 -4.68 -0.54
H -1.90 1.13 2.54
H 3.65 -4.80 -0.72
N 1.83 -3.87 -1.33
H -4.16 0.16 2.87
C 0.36 -2.73 0.29
O -2.38 2.11 0.78
H 0.66 4.75 -0.60
H -0.73 4.14 0.27
H -0.06 1.81 1.57
H 3.77 -3.50 -1.90
H 2.44 -1.26 -0.84
O 0.06 -0.37 2.35
C 2.68 -1.59 0.17
O 0.74 0.36 0.34
C 0.92 -4.07 -0.20
H 1.39 -4.61 0.63
H 1.66 -2.27 1.93
C 0.74 2.64 -0.25
H -4.74 0.99 1.41
C -3.87 0.54 1.89
H 1.63 2.87 0.33
C -0.04 3.92 -0.55
C 0.67 -0.54 1.32
C -2.76 1.57 2.04
H -0.05 -2.22 -0.58
C -1.47 1.29 0.06
H -2.79 3.33 -1.21
H -2.43 2.90 -2.87
C -0.81 3.85 -1.87
C 3.55 -2.85 0.14
H -0.45 -2.92 0.99
H -1.66 0.24 0.30
C -2.01 2.92 -1.87
C -1.74 1.48 -1.43
C 3.25 -3.82 -1.00
H 1.68 -4.59 -2.02
H 3.23 -0.78 0.65
H 3.46 -3.36 1.10
C 1.39 -1.82 0.97
H 1.09 2.21 -1.19
H -0.11 3.55 -2.65
H -3.11 2.41 2.63
H -1.15 4.85 -2.13
H -0.91 1.05 -2.00
H -2.62 0.88 -1.68

C[C@H](c1ccccc1)c1cscn1, C11H11NS

Rotational constants (GHz): 1.437, 0.429, 0.381

24
C11H11NS
N 1.78 -1.58 -1.97
H -0.80 -1.81 -2.46
C 2.99 -1.20 -2.26
C -0.98 0.46 2.86
C 2.05 0.28 -0.61
H -0.99 0.14 3.89
C -0.61 -0.04 0.52
C 1.23 -0.73 -1.03
H -0.15 -2.01 -0.10
H -1.19 -0.11 -2.24
H -0.98 1.59 -0.82
H -1.64 3.17 0.94
C -1.35 2.16 1.20
C -0.61 -0.43 1.86
H -1.64 2.45 3.31
C -0.98 1.26 0.21
S 3.55 0.18 -1.42
H 1.84 1.04 0.11
H -0.32 -1.44 2.12
C -1.35 1.76 2.54
H -2.14 -1.33 -1.40
H 3.62 -1.71 -2.98
C -0.17 -1.02 -0.55
C -1.14 -1.07 -1.74